# Enthalpies of isomers, computed (gas phase, 298.15 K)

## C11H9FO (±0.6 kcal/mol)

isomer: relative enthalpy (kcal/mol)
- OCc1ccc2cccc(F)c2c1: 0.0
- OCc1cccc2ccc(F)cc12: 0.2
- COc1cccc2ccc(F)cc12: 5.8
- Fc1cccc(Cc2ccco2)c1: 16.7

## C4H6N2O4 (±0.2 kcal/mol)

- N/C=N\OC(=O)CC(=O)O: 0.0
- N/C=N/OC(=O)CC(=O)O: 4.3

## C16H22O6S (±0.3 kcal/mol)

- COC(=O)[C@H]1C[C@H]2CCC[C@]2(OC(=O)[C@@]23OCC[C@@H]2OCS3)C1: 0.0
- COC(=O)[C@H]1C[C@H]2CCC[C@]2(OC(=O)[C@]23OCC[C@H]2OCS3)C1: 1.1
- COC(=O)[C@H]1C[C@H]2CCC[C@]2(OC(=O)[C@]23OCC[C@@H]2OCS3)C1: 18.5
- COC(=O)[C@H]1C[C@H]2CCC[C@]2(OC(=O)[C@@]23OCC[C@H]2OCS3)C1: 20.1

## C11H19N3O2 (±0.3 kcal/mol)

- C=C[C@H]1C[C@H]2[C@H](N)N[C@H](C(=C)O)O[C@@]2(C)N1: 0.0
- C=C[C@H]1C[C@H]2[C@H](N)N[C@H](C(=C)O)O[C@]2(C)N1: 8.6
- C=C[C@H]1C[C@H]2[C@@H](N)N[C@H](C(=C)O)O[C@]2(C)N1: 11.7
- C=C[C@H]1C[C@H]2[C@@H](N)N[C@@H](C(=C)O)O[C@]2(C)N1: 13.2

## C10H19P (±0.2 kcal/mol)

- CC[C@H]1CCC=C[C@@H]1P(C)C: 0.0
- CC[C@H]1CCC=C[C@H]1P(C)C: 1.3

## C9H15NO (±0.2 kcal/mol)

- C=CC/C=C/C(=O)CN(C)C: 0.0
- C=CC/C=C\C(=O)CN(C)C: 1.6

## C8H10O5 (±0.2 kcal/mol)

- CC(=O)O[C@H]1C(=O)OC[C@@H]1[C@H]1CO1: 0.0
- CC(=O)O[C@H]1C(=O)OC[C@H]1[C@H]1CO1: 0.0
- CC(=O)O[C@H]1C(=O)OC[C@H]1[C@@H]1CO1: 0.2

## C10H9N (±0.2 kcal/mol)

- C#CC[C@@H]1C=C[C@H](C#N)C=C1: 0.0
- C#CC[C@@H]1C=C[C@@H](C#N)C=C1: 0.0